Distorted molecules: computed positions (Å) and forces (eV/Å, ±0.009); atoms in the order of the SMILES, hydrogens last

# CSCC(=O)OCc1ccc(N)cc1

Energy above the relaxed shape: 0.323 eV

{"atoms": ["C", "S", "C", "C", "O", "O", "C", "C", "C", "C", "C", "N", "C", "C", "H", "H", "H", "H", "H", "H", "H", "H", "H", "H", "H", "H", "H"],
 "positions": [[-2.006, -1.541, 0.128], [-2.101, -1.325, 1.901], [-0.675, -2.276, 2.424], [0.572, -1.75, 1.696], [1.109, -2.283, 0.761], [1.041, -0.584, 2.227], [1.979, 0.094, 1.397], [1.248, 0.706, 0.22], [1.521, 0.297, -1.064], [0.86, 0.827, -2.152], [-0.161, 1.826, -1.968], [-0.759, 2.375, -3.078], [-0.437, 2.225, -0.666], [0.258, 1.715, 0.415], [-2.916, -1.128, -0.306], [-1.114, -1.027, -0.308], [-1.947, -2.622, -0.153], [-0.563, -2.159, 3.494], [-0.747, -3.344, 2.194], [2.729, -0.547, 1.041], [2.324, 0.907, 2.097], [2.233, -0.5, -1.236], [1.075, 0.459, -3.155], [-0.808, 1.807, -3.898], [-1.682, 2.75, -2.842], [-1.168, 3.043, -0.542], [0.028, 2.061, 1.423]],
 "forces": [[0.817, -0.613, -0.933], [-0.367, 0.07, 0.235], [1.115, -0.078, -0.72], [0.276, 0.336, 0.876], [-0.316, -0.216, -0.136], [-0.913, -1.232, 0.143], [-1.301, 2.55, 0.618], [-0.564, 1.094, 1.044], [0.148, -0.451, -0.549], [-1.229, 0.939, -0.225], [2.095, -2.046, -0.18], [-1.414, 1.087, 0.425], [-0.587, 1.103, -0.102], [0.776, -0.966, 0.11], [0.091, 0.054, 0.121], [-0.738, -0.303, 0.346], [-0.076, 0.815, 0.313], [-0.046, 0.204, 0.151], [-0.197, 0.26, -0.074], [1.167, -0.808, -0.118], [0.152, -0.921, -0.921], [0.068, 0.05, 0.08], [-0.035, 0.173, 0.221], [0.122, -0.328, -0.176], [0.543, -0.093, -0.421], [0.34, -0.563, 0.157], [0.074, -0.117, -0.284]]}

# CC(C)CC(=O)C(=O)CCC(=O)O

Energy above the relaxed shape: 9.696 eV

{"atoms": ["C", "C", "C", "C", "C", "O", "C", "O", "C", "C", "C", "O", "O", "H", "H", "H", "H", "H", "H", "H", "H", "H", "H", "H", "H", "H", "H"],
 "positions": [[-3.166, 0.621, 0.817], [-1.7, 0.245, 0.755], [-1.374, -0.098, 1.95], [-1.069, 1.73, 0.336], [0.393, 1.865, 0.286], [1.407, 2.207, 0.93], [1.14, 0.771, -0.902], [0.138, 0.649, -1.805], [2.499, 0.339, -0.934], [2.533, -0.856, -1.728], [1.875, -2.194, -0.96], [0.972, -1.915, -0.13], [1.717, -3.071, -1.748], [-3.728, 0.942, -0.263], [-3.59, 1.168, 1.491], [-3.649, -0.411, 0.918], [-1.532, -0.441, -0.06], [-1.315, 0.651, 2.865], [-1.746, -1.053, 2.359], [-0.207, -0.265, 2.128], [-1.497, 2.053, -0.529], [-1.24, 2.469, 1.013], [2.645, 0.11, 0.306], [3.153, 1.175, -1.059], [2.403, -0.992, -2.649], [3.59, -1.19, -1.42], [1.229, -3.98, -1.458]],
 "forces": [[-1.813, -5.542, -8.052], [-2.937, 7.408, -8.989], [7.787, -3.324, 13.295], [1.775, -2.172, 1.311], [7.349, -5.019, -1.818], [-3.645, 1.515, 0.63], [-10.673, 3.827, -2.631], [5.684, -0.814, 2.776], [-1.466, 0.342, 4.669], [5.88, -4.735, 9.466], [-5.186, 10.815, 3.979], [2.621, -0.976, 0.83], [-0.145, -10.99, -5.665], [1.937, -0.535, 2.612], [-1.461, 3.62, 4.388], [0.159, 1.163, 0.164], [0.265, -0.155, -0.1], [-1.451, -0.802, -2.01], [-0.351, 0.469, -0.336], [-1.707, -0.257, -1.079], [-0.907, 0.439, -2.648], [-1.731, 1.752, 2.754], [-0.065, 0.245, -3.324], [0.601, 0.246, -0.698], [-1.377, -0.312, -7.421], [-0.457, 0.236, -1.678], [1.314, 3.555, -0.425]]}

# CC(C)CP(=O)(O)O

Energy above the relaxed shape: 0.157 eV

{"atoms": ["C", "C", "C", "C", "P", "O", "O", "O", "H", "H", "H", "H", "H", "H", "H", "H", "H", "H", "H"],
 "positions": [[-0.821, 1.6, -0.408], [-0.82, 0.077, -0.474], [-2.235, -0.466, -0.317], [0.081, -0.533, 0.606], [1.831, -0.279, 0.37], [2.365, 1.083, 0.32], [2.46, -1.153, 1.544], [2.104, -1.12, -0.955], [-1.241, 1.933, 0.544], [-1.437, 2.014, -1.207], [0.184, 2.009, -0.493], [-0.438, -0.234, -1.45], [-2.259, -1.551, -0.41], [-2.637, -0.2, 0.662], [-2.896, -0.044, -1.074], [-0.17, -0.123, 1.588], [-0.078, -1.722, 0.67], [3.184, -0.675, 1.961], [2.81, -0.721, -1.471]],
 "forces": [[0.038, 0.03, 0.013], [-0.018, -0.122, 0.007], [-0.02, 0.01, -0.035], [-0.368, -2.268, 0.117], [0.0, -0.143, -0.04], [-0.018, 0.016, 0.006], [0.034, 0.013, 0.033], [0.018, 0.028, -0.001], [0.003, 0.001, -0.007], [0.004, -0.018, 0.017], [-0.024, -0.002, 0.0], [0.001, 0.002, 0.004], [0.009, 0.003, 0.002], [-0.001, -0.001, 0.01], [0.006, 0.0, 0.004], [-0.014, -0.1, -0.005], [0.378, 2.568, -0.122], [-0.016, -0.011, -0.011], [-0.012, -0.009, 0.007]]}

# O=C(O)[C@@H](CO)Cc1ccc(C(F)(F)F)cc1

Energy above the relaxed shape: 2.036 eV

{"atoms": ["O", "C", "O", "C", "C", "O", "C", "C", "C", "C", "C", "C", "F", "F", "F", "C", "C", "H", "H", "H", "H", "H", "H", "H", "H", "H", "H", "H"],
 "positions": [[-3.632, 1.883, 1.524], [-2.878, 1.983, 0.674], [-3.146, 2.727, -0.455], [-1.455, 1.416, 0.529], [-1.099, 1.013, 1.977], [-1.756, -0.189, 2.499], [-1.499, 0.21, -0.448], [-0.163, -0.335, -0.668], [0.346, -1.402, 0.162], [1.576, -2.013, -0.026], [2.362, -1.417, -0.92], [3.788, -1.965, -1.112], [3.777, -3.292, -1.124], [4.57, -1.634, -0.057], [4.464, -1.518, -2.077], [2.047, -0.302, -1.787], [0.752, 0.163, -1.586], [-3.99, 3.084, -0.363], [-0.718, 2.271, 0.211], [0.007, 0.679, 1.946], [-1.076, 1.824, 2.679], [-2.699, 0.295, 2.537], [-2.204, -0.545, -0.03], [-1.844, 0.551, -1.385], [-0.336, -1.887, 0.96], [1.898, -2.809, 0.67], [2.659, 0.108, -2.478], [0.395, 0.985, -2.251]],
 "forces": [[-3.646, -1.001, 4.76], [4.301, 1.645, -6.158], [2.207, -1.139, 0.028], [-0.406, 0.872, 1.458], [4.079, -2.729, -0.603], [-3.342, 3.901, -0.742], [-0.435, 0.379, 1.222], [2.6, -2.68, 1.768], [-2.896, -0.568, 0.848], [-1.53, 0.066, 2.04], [4.311, 1.561, -4.09], [-1.317, -0.244, 3.543], [-0.064, -0.826, -0.449], [-0.224, 0.049, 1.193], [0.878, 0.964, -3.69], [-3.19, -2.966, 4.369], [-0.648, 1.784, -1.76], [-2.343, 0.946, 0.235], [-1.483, -1.656, 0.343], [-1.458, 0.569, -0.03], [-0.666, 0.52, 0.258], [2.35, -2.386, 0.325], [0.59, 0.482, -0.339], [-0.786, 0.461, -0.994], [0.959, 1.162, -1.388], [-0.1, 0.473, -0.843], [1.963, 0.933, -1.862], [0.297, -0.568, 0.556]]}

# C=C[C@@H](CC)N/C=C\C(C)(C)C

Energy above the relaxed shape: 1.068 eV

{"atoms": ["C", "C", "C", "C", "C", "N", "C", "C", "C", "C", "C", "C", "H", "H", "H", "H", "H", "H", "H", "H", "H", "H", "H", "H", "H", "H", "H", "H", "H", "H", "H", "H", "H"],
 "positions": [[-2.639, -1.392, 2.235], [-2.261, -0.394, 1.438], [-2.051, -0.526, -0.043], [-2.948, 0.434, -0.82], [-2.871, 0.241, -2.326], [-0.713, -0.487, -0.445], [0.287, -1.216, 0.019], [1.593, -1.02, 0.252], [2.37, 0.278, 0.166], [3.834, -0.018, 0.486], [2.299, 0.871, -1.247], [1.859, 1.3, 1.187], [-2.761, -1.253, 3.299], [-2.832, -2.38, 1.837], [-2.062, 0.588, 1.858], [-2.292, -1.552, -0.34], [-3.972, 0.296, -0.472], [-2.668, 1.46, -0.554], [-3.522, 0.946, -2.843], [-1.854, 0.382, -2.687], [-3.182, -0.767, -2.6], [-0.383, 0.668, -0.304], [-0.115, -2.217, 0.123], [2.156, -1.905, 0.522], [4.432, 0.894, 0.435], [4.246, -0.736, -0.224], [3.933, -0.436, 1.489], [1.277, 1.103, -1.546], [2.699, 0.165, -1.974], [2.884, 1.791, -1.301], [0.815, 1.57, 1.022], [2.448, 2.217, 1.133], [1.936, 0.899, 2.198]],
 "forces": [[0.013, 0.003, -0.048], [0.042, 0.108, 0.083], [-1.712, -1.903, 0.54], [0.325, 0.037, -0.1], [0.004, 0.027, -0.026], [2.055, 9.249, -1.125], [0.739, -3.217, 0.989], [-0.015, 0.375, -0.048], [-0.006, 0.011, -0.055], [0.009, 0.03, 0.018], [0.023, -0.002, 0.014], [0.018, 0.006, 0.013], [-0.002, 0.008, 0.016], [-0.012, 0.015, 0.005], [0.011, 0.006, 0.025], [-0.847, -0.191, 0.241], [0.043, -0.049, 0.052], [0.031, 0.002, -0.007], [0.017, -0.014, 0.016], [-0.01, 0.005, -0.001], [0.001, -0.007, 0.003], [-1.104, -3.889, -0.906], [0.506, -0.612, 0.318], [-0.086, 0.019, 0.01], [-0.013, -0.019, 0.003], [0.003, -0.013, -0.008], [0.001, 0.002, -0.011], [-0.021, 0.001, 0.01], [0.004, 0.001, 0.001], [0.006, 0.008, -0.007], [-0.027, -0.001, -0.019], [-0.003, 0.004, 0.002], [0.002, -0.002, -0.001]]}

# O=C(/C=C\[C@@H](O)S)C1CC1

Energy above the relaxed shape: 0.303 eV

{"atoms": ["O", "C", "C", "C", "C", "O", "S", "C", "C", "C", "H", "H", "H", "H", "H", "H", "H", "H", "H", "H"],
 "positions": [[0.922, -0.062, 0.486], [0.073, 0.411, -0.191], [-1.094, -0.306, -0.763], [-1.407, -1.588, -0.36], [-0.746, -2.39, 0.731], [-1.728, -3.245, 1.216], [0.626, -3.391, 0.037], [0.165, 1.843, -0.547], [1.556, 2.442, -0.778], [0.777, 2.781, 0.42], [-1.627, 0.148, -1.554], [-2.244, -2.041, -0.8], [-0.327, -1.726, 1.498], [-1.361, -3.794, 1.906], [1.505, -2.362, 0.048], [-0.644, 2.203, -1.15], [2.358, 1.746, -0.674], [1.644, 3.188, -1.54], [0.363, 3.771, 0.542], [1.11, 2.31, 1.406]],
 "forces": [[1.974, -1.934, 1.868], [-1.77, 1.824, -1.864], [0.796, -2.602, 1.573], [1.158, 2.317, 0.197], [0.092, 0.848, -0.365], [-0.51, -0.231, 0.069], [0.305, 0.285, 0.01], [-0.37, 0.159, -0.739], [-0.493, -0.139, -0.123], [0.731, -0.274, 2.777], [-0.54, 0.404, -0.539], [-0.953, -0.786, -0.561], [-0.082, -0.293, -0.206], [0.17, -0.081, 0.149], [-0.207, -0.287, -0.002], [-0.143, 0.284, -0.242], [0.365, -0.24, 0.063], [0.025, 0.111, -0.3], [-0.06, -0.034, -0.195], [-0.485, 0.668, -1.573]]}